Calculated proton affinities of C=CCOC=Cc1ccc(C)cc1 (gas phase, 298.15 K, machine-learned potential, ±0.6 kcal/mol):

ion formed: atom | proton affinity (kcal/mol)
C=CC[OH+]C=Cc1ccc(C)cc1: O | 197.0